Isomers, calculated (gas phase, 298.15 K)

C6H6BrF (±1.5 kJ/mol):

isomer,ΔH relative to the lowest isomer listed (kJ/mol)
F/C=C/C=C/C=C\Br,68.7
F[C@@H]1C=C[C@@H](Br)C=C1,0.0

C15H21NO4 (±4 kJ/mol):

isomer,ΔH relative to the lowest isomer listed (kJ/mol)
COC(=O)[C@H]1CCOC[C@H]1CCONc1ccccc1,40.4
COc1ccc(OC[C@H]2C[C@@H]3C[C@]3(O)[C@@H]2CO)c(C)n1,0.0
C#C[C@]1(COCC=O)COC[C@H]2C[C@@H](NC(C)=O)C[C@@H]21,88.8
C#CCO[C@]1(C(=O)O)CCC[C@@H](C(=O)[C@H]2CCCN2)C1,27.5

C5H7ClO2 (±0.8 kJ/mol):

isomer,ΔH relative to the lowest isomer listed (kJ/mol)
CC(=O)O[C@H]1C[C@@H]1Cl,0.0
CC(=O)O[C@H]1C[C@H]1Cl,1.5

C8H18FNOSi (±0.9 kJ/mol):

isomer,ΔH relative to the lowest isomer listed (kJ/mol)
CO/C(CCF)=N\C[Si](C)(C)C,16.1
CO/C(CCF)=N/C[Si](C)(C)C,0.0

C5H9NO2 (±0.8 kJ/mol):

isomer,ΔH relative to the lowest isomer listed (kJ/mol)
C/N=C(\CO)[C@H]1CO1,10.9
C/N=C(/CO)[C@H]1CO1,0.0

C12H21NOS (±3 kJ/mol):

isomer,ΔH relative to the lowest isomer listed (kJ/mol)
O=C(NC1CCSCC1)C1CCCCC1,0.0
O=C([C@H]1CCCCSC1)N1CCCCC1,62.2
C1CC[C@H]2CO[C@@H]3CNCS[C@H]3[C@@H]2CC1,130.0
C=C[C@H](C(C)=O)[C@H](C)[C@@H]1CCC[C@@H](N)S1,125.8

C14H25N4OPS (±1.3 kJ/mol):

isomer,ΔH relative to the lowest isomer listed (kJ/mol)
C[P@](CCCC[C@@H]1C[C@H]2CCOC[C@H]2CS1)c1nn[nH]n1,1.2
C[P@](CCCC[C@H]1C[C@H]2CCOC[C@H]2CS1)c1nn[nH]n1,24.5
C[P@](CCCC[C@H]1C[C@@H]2CCOC[C@H]2CS1)c1nn[nH]n1,0.0
C[P@](CCCC[C@H]1C[C@@H]2CCOC[C@@H]2CS1)c1nn[nH]n1,29.9

C11H17N5OS (±1.2 kJ/mol):

isomer,ΔH relative to the lowest isomer listed (kJ/mol)
COc1nnsc1/N=N/[C@H]1NCC[C@@H]2CCC[C@@H]21,0.0
COc1nnsc1/N=N/[C@H]1NCC[C@H]2CCC[C@@H]21,6.9
COc1nnsc1/N=N/[C@H]1NCC[C@@H]2CCC[C@H]21,14.2
COc1nnsc1/N=N/[C@H]1NCC[C@H]2CCC[C@H]21,5.9